**Conformers, computed (gas phase, atoms numbered as in the SMILES, hydrogens last, ±0.004 eV)**

CO[C@@H]1CCCC[C@@H]([Si](C)(C)C)[C@H]2CCCC[C@@]21[N+](=O)[O-]

conformer,shape,relative energy (eV)
1,C1-O2-C3-C4 -157°; C7-C8-Si9-C10 155°; C17-C18-N19-O20 16°; C8 on C13 equatorial; N19 on C18 axial; C3 on C18 equatorial,0.000
2,C1-O2-C3-C4 -74°; C7-C8-Si9-C10 -167°; C17-C18-N19-O20 -9°; C8 on C13 equatorial; N19 on C18 axial; C3 on C18 equatorial,0.093
3,C1-O2-C3-C4 -70°; C7-C8-Si9-C10 -177°; C17-C18-N19-O20 -65°; C8 on C13 equatorial; N19 on C18 axial; C3 on C18 equatorial,0.111
4,C1-O2-C3-C4 -84°; C7-C8-Si9-C10 159°; C17-C18-N19-O20 33°,0.114
5,C1-O2-C3-C4 -82°; C7-C8-Si9-C10 66°; C17-C18-N19-O20 109°; C8 on C13 equatorial; N19 on C18 axial; C3 on C18 equatorial,0.192

CO[C@@H]1CCCC[C@@H]([Si](C)(C)C)[C@H]2CCCC[C@]21[N+](=O)[O-]

conformer,shape,relative energy (eV)
1,C1-O2-C3-C4 -71°; C7-C8-Si9-C10 62°; C17-C18-N19-O20 75°; C8 on C13 equatorial; N19 on C18 equatorial; C3 on C18 axial,0.000
2,C1-O2-C3-C4 -83°; C7-C8-Si9-C10 -56°; C17-C18-N19-O20 137°; C8 on C13 equatorial; N19 on C18 equatorial; C3 on C18 axial,0.117
3,C1-O2-C3-C4 -71°; C7-C8-Si9-C10 -65°; C17-C18-N19-O20 51°; C8 on C13 axial; N19 on C18 axial; C3 on C18 equatorial,0.150
4,C1-O2-C3-C4 -80°; C7-C8-Si9-C10 179°; C17-C18-N19-O20 83°; C8 on C13 equatorial; N19 on C18 equatorial; C3 on C18 axial,0.160
5,C1-O2-C3-C4 -74°; C7-C8-Si9-C10 176°; C17-C18-N19-O20 50°,0.195

CO[C@@H]1CCCC[C@H]([Si](C)(C)C)[C@@H]2CCCC[C@@]12[N+](=O)[O-]

conformer,shape,relative energy (eV)
1,C1-O2-C3-C4 -84°; C7-C8-Si9-C10 169°; C17-C18-N19-O20 61°; C8 on C13 equatorial; N19 on C18 axial; C3 on C18 equatorial,0.000
2,C1-O2-C3-C4 -95°; C7-C8-Si9-C10 -78°; C17-C18-N19-O20 53°; C8 on C13 equatorial; N19 on C18 axial; C3 on C18 equatorial,0.160

CN(C)[C@H]1CC[C@H](C(N)=O)CC1

conformer,shape,relative energy (eV)
1,C1-N2-C4-C5 180°; C6-C7-C8-N9 119°; C7-C8-N9-H25 5°; N2 on C4 equatorial; C8 on C7 equatorial,0.000
2,C1-N2-C4-C5 -54°; C6-C7-C8-N9 -62°; C7-C8-N9-H25 -175°; N2 on C4 equatorial; C8 on C7 equatorial,0.062
3,C1-N2-C4-C5 50°; C6-C7-C8-N9 86°; C7-C8-N9-H25 3°,0.231
4,C1-N2-C4-C5 160°; C6-C7-C8-N9 75°; C7-C8-N9-H25 -172°,0.244
5,C1-N2-C4-C5 60°; C6-C7-C8-N9 65°; C7-C8-N9-H25 11°,0.248

C=C/C=C(\N)C(=O)CC=C

conformer,shape,relative energy (eV)
1,C1-C2-C3-C4 -176°; C3-C4-N5-H15 167°; C3-C4-C6-O7 -177°; C4-C6-C8-C9 180°; C6-C8-C9-C10 129°,0.000
2,C1-C2-C3-C4 -176°; C3-C4-N5-H15 32°; C3-C4-C6-O7 -173°; C4-C6-C8-C9 74°; C6-C8-C9-C10 112°,0.006
3,C1-C2-C3-C4 177°; C3-C4-N5-H15 -33°; C3-C4-C6-O7 177°; C4-C6-C8-C9 -82°; C6-C8-C9-C10 126°,0.010
4,C1-C2-C3-C4 177°; C3-C4-N5-H15 -167°; C3-C4-C6-O7 178°; C4-C6-C8-C9 80°; C6-C8-C9-C10 112°,0.012
5,C1-C2-C3-C4 175°; C3-C4-N5-H15 -166°; C3-C4-C6-O7 173°; C4-C6-C8-C9 84°; C6-C8-C9-C10 4°,0.032

CC(=O)NCC(=O)C(=O)Cc1ccc(C#N)cc1

conformer,shape,relative energy (eV)
1,C1-C2-N4-C5 -174°; C2-N4-C5-C6 40°; N4-C5-C6-O7 -152°; C5-C6-C8-O9 37°; C6-C8-C10-C11 149°,0.000
2,C1-C2-N4-C5 -178°; C2-N4-C5-C6 71°; N4-C5-C6-O7 -140°; C5-C6-C8-O9 31°; C6-C8-C10-C11 77°,0.035
3,C1-C2-N4-C5 -170°; C2-N4-C5-C6 67°; N4-C5-C6-O7 15°; C5-C6-C8-O9 -3°; C6-C8-C10-C11 85°,0.080
4,C1-C2-N4-C5 180°; C2-N4-C5-C6 179°; N4-C5-C6-O7 0°; C5-C6-C8-O9 0°; C6-C8-C10-C11 -180°,0.111